# Proton affinities, computed (isolated molecules, 298.15 K, ±0.6 kcal/mol)

## CN(C)c1nc2ccccc2[nH]1

ion formed,atom,proton affinity (kcal/mol)
CN(C)c1[nH]c2ccccc2[nH+]1,N,237.8
C[NH+](C)c1nc2ccccc2[nH]1,N,213.8

## C=CCC=COC(C=C)c1ccc(F)cc1

ion formed,atom,proton affinity (kcal/mol)
C=CCC=C[OH+]C(C=C)c1ccc(F)cc1,O,196.8